Reaction enthalpies from bond strengths (calculated, isolated molecules, 298.15 K, bond dissociation enthalpies in kcal/mol, ±0.5 kcal/mol)

CCc1ccc(F)o1 + water, O → ethanol, CCO + 2-fluorofuran, Fc1ccco1
Broken: C-C in CCc1ccc(F)o1 113.0, O-H in water, O 118.6
Formed: C-O in ethanol, CCO 93.9, C-H in 2-fluorofuran, Fc1ccco1 121.1
ΔH = 231.6 - 215.0 = 16.6 kcal/mol

CCc1ccc(SC)o1 + chlorine, ClCl → CCc1oc(SC)cc1Cl + hydrogen chloride, Cl
Broken: C-H in CCc1ccc(SC)o1 119.5, Cl-Cl in chlorine, ClCl 57.8
Formed: C-Cl in CCc1oc(SC)cc1Cl 101.3, H-Cl in hydrogen chloride, Cl 103.0
ΔH = 177.3 - 204.3 = -27.0 kcal/mol

COc1ccc(C=O)o1 + hydrogen peroxide, OO → O=Cc1ccc(OO)o1 + methanol, CO
Broken: O-C in COc1ccc(C=O)o1 46.6, O-O in hydrogen peroxide, OO 50.1
Formed: O-O in O=Cc1ccc(OO)o1 1.8, C-O in methanol, CO 91.8
ΔH = 96.7 - 93.6 = 3.1 kcal/mol

COc1ccc(O)o1 + hydrogen sulfide, S → methanethiol, CS + Oc1ccc(O)o1
Broken: C-O in COc1ccc(O)o1 38.3, S-H in hydrogen sulfide, S 90.9
Formed: C-S in methanethiol, CS 74.4, O-H in Oc1ccc(O)o1 59.9
ΔH = 129.2 - 134.3 = -5.1 kcal/mol